**Bond dissociation enthalpies of CC(C)(CN)CC=O, computed (gas phase, 298.15 K, ±0.5 kcal/mol)**

bond: radicals formed | bond dissociation enthalpy (kcal/mol)
- C-C: C[C](C)CC=O + [CH2]N | 79.5
- C-C: C[C](C)CN + [CH2]C=O | 80.6
- C-C: [CH2]C(C)(C)CN + [CH]=O (formyl radical) | 84.0
- C-C: [CH3] (methyl radical) + C[C](CN)CC=O | 86.7
- C-N: [CH2]C(C)(C)CC=O + [NH2] (amino radical) | 87.0
- C-H: CC(C)(CN)C[C]=O + [H] (hydrogen atom) | 88.9
- C-H: CC(C)([CH]C=O)CN + [H] (hydrogen atom) | 91.5
- C-H: CC(C)([CH]N)CC=O + [H] (hydrogen atom) | 92.3
- N-H: CC(C)(C[NH])CC=O + [H] (hydrogen atom) | 98.8
- C-H: [CH2]C(C)(CN)CC=O + [H] (hydrogen atom) | 102.3